Computed geometry (isolated molecules, Å, at the energy minimum)

18
C7H9NO
O -0.9310 -2.2664 -0.3363
H -0.0150 -3.3562 1.2442
H 2.8903 0.2923 -1.1146
C 1.9815 0.1994 -0.5397
C -1.9867 2.7682 0.7703
C 0.1520 -1.4599 0.1304
C -0.9802 1.9614 0.0851
H -1.5139 3.5491 1.3633
C -0.1568 1.3108 -0.5091
H -0.0861 -0.8505 0.9948
C 0.9650 -0.8077 -0.9209
N 0.7602 0.6202 -1.2430
C 0.1845 -2.9140 0.2770
H 1.1320 -1.4126 -1.8024
H 2.0480 0.4635 0.5074
H 0.7993 -3.4977 -0.3973
H -2.6528 3.2445 0.0531
H -2.5902 2.1555 1.4377
SMILES: CC#CN1C[C@H]1[C@@H]1CO1

34
C11H13ClN6O3
H -3.1298 -4.4449 0.9170
H -0.3144 -0.0176 1.0649
H 7.0037 -0.7210 -0.6134
C -3.8266 2.5380 2.6080
H -1.0268 1.1856 -2.6152
O -3.3541 -3.5912 0.5405
H -0.1198 -1.8248 -0.5006
H 6.1123 -2.7807 0.6542
O -3.5872 1.9830 1.3645
N 0.1608 2.3023 -0.7419
Cl -2.8544 4.0215 2.8880
C 2.6820 -0.1435 -0.5283
C -0.3446 0.4163 -2.2514
H -2.5904 1.2437 -0.6309
N 5.0740 -0.0795 -0.7935
H -3.5718 1.8497 3.4066
C -2.2207 -1.9053 -0.2981
C 1.5704 0.3004 -0.6866
O -1.0676 -0.7929 -2.0399
H 0.8447 2.7351 -1.3510
C -2.0080 0.9472 0.2367
H 0.4126 2.5653 0.2041
N -2.3718 1.2694 1.4129
H 0.4449 0.2486 -2.9829
C -0.9798 -1.1708 -0.6664
N 4.2123 -1.8643 0.3158
N 6.0446 -0.9273 -0.4016
H -4.8672 2.8370 2.6246
C 5.5204 -1.9775 0.2522
N -2.1022 -3.0548 0.2344
C 0.2227 0.8526 -0.8841
C -0.7574 0.1479 0.0845
C 3.9841 -0.6861 -0.3384
H -3.1951 -1.4615 -0.4846
SMILES: N[C@]1(C#Cc2nc[nH]n2)CO[C@H](/C=N/O)[C@@H]1/C=N/OCCl

34
C11H13ClN6O3
H -1.5120 0.6743 -4.8595
C 1.8563 -0.0673 2.7946
O -1.7351 0.4706 -3.9491
H -0.4533 -3.2027 -0.0789
C -2.3008 -1.3472 0.5177
C 3.4742 1.0042 3.5831
H -1.9904 1.7261 -0.1641
H -3.0407 0.4437 -1.8581
H 3.2471 0.0820 5.4860
H 4.3125 1.6576 3.7494
C -1.0854 -0.1046 -1.0906
C -2.4316 -1.3129 -2.8667
O 1.1140 1.3898 -0.8278
O -3.1578 -1.1809 -0.5977
H 0.3857 -2.3286 -1.1648
N 2.8017 0.8658 2.4614
N -0.0492 2.0323 -0.3793
H -2.4792 -2.3299 0.9519
N 2.9640 0.2009 4.5303
C -2.4818 -0.4666 -1.6302
H 2.1109 2.7636 0.3156
Cl 2.3757 3.4440 -1.9236
H 3.0845 1.5985 -0.6456
C -0.8777 -1.2088 -0.0228
N 1.9193 -0.4996 4.0474
N -2.0873 -0.8935 -4.0197
C 0.0754 -0.8370 1.0243
H -2.4896 -0.5808 1.2741
C -1.0679 1.2763 -0.5130
N -0.5255 -2.4350 -0.7354
C 2.2017 2.2239 -0.6188
H -0.3233 -0.1770 -1.8622
H -2.7124 -2.3537 -2.7989
C 0.8780 -0.5276 1.8710
SMILES: N[C@]1(C#Cc2nc[nH]n2)CO[C@H](/C=N\O)[C@H]1/C=N\OCCl

38
C12H18F2O5S
H 0.0326 -1.9728 3.2328
H 1.2034 1.9257 1.2215
O -0.6928 -1.4781 -3.0177
C 1.3098 -1.5166 0.7571
H -0.2752 1.0163 1.3773
H 1.6406 0.7567 -0.9766
C 0.6312 0.8608 -0.5660
C 1.5170 -0.1944 1.5228
H -1.0213 4.7587 -1.7792
C -1.1926 -1.6906 0.9566
H -0.2970 -1.8144 -3.8319
H -1.2745 -0.8162 1.6129
H -1.2341 -0.1318 -1.0725
C -1.8509 4.0644 -1.6834
H -2.1257 -1.7859 0.4037
F -0.1670 1.9159 -2.5341
O -2.4159 1.8019 -0.5023
F 1.0380 3.1064 -1.1685
O -1.0612 -2.8650 1.7341
O -1.0695 3.4874 0.7312
H -2.7216 4.5664 -1.2667
H -0.0277 -2.4877 -0.5875
S -1.4272 2.8381 -0.4901
H 2.5819 0.0425 1.5064
C -0.0165 -1.5615 -0.0056
H 2.1108 -1.6107 0.0200
H 2.2388 -2.6550 2.3497
C 1.3656 -2.7237 1.6967
C 0.2951 -0.8616 -2.3416
H 1.4615 -3.6400 1.1111
C 0.1042 -2.8207 2.5403
H 0.1002 -3.7355 3.1288
O 1.4204 -0.7837 -2.7635
C 0.7273 0.9844 0.9513
H -2.0920 3.5863 -2.6264
C 0.1108 2.1241 -1.2201
C -0.1751 -0.3747 -0.9931
H 1.2486 -0.3154 2.5728
SMILES: CS(=O)(=O)C(F)(F)[C@H]1CC[C@H]2CCOC[C@H]2[C@@H]1C(=O)O

38
C12H18F2O5S
H -1.9164 -3.7048 -0.1297
C -0.1648 -1.0539 0.0954
H 1.1614 -1.8584 -2.2848
O -1.3883 -3.0518 0.3472
H 0.4807 1.9214 -3.4939
H 0.4511 -1.5500 0.8466
H 1.3649 0.3727 -0.2445
F -1.5322 1.4674 2.5063
H -0.3652 2.2709 -0.5218
H 2.3078 -1.7759 -0.9283
O 2.6277 -0.4112 -2.3757
C 0.9920 1.3496 -2.7156
O -1.2467 -2.2515 -1.7353
O 1.2172 -1.0189 2.9688
H 0.6877 0.1864 5.4546
C -1.1864 -0.1321 0.8118
H -0.6222 1.2683 4.8928
C -0.9690 -2.1549 -0.5678
C 1.9578 0.3660 -3.3537
S -0.0213 -0.4177 3.3588
O -1.1434 -1.2202 3.7331
H 1.5576 2.0560 -2.1015
C -0.0194 0.6127 -1.8461
H 1.0539 1.4670 4.2652
F 0.4549 1.4443 1.6344
H -2.5709 1.4589 0.3446
H -0.6222 -0.0350 -2.4897
C -0.5895 0.6516 1.9671
H 1.4142 -0.2979 -4.0384
C 0.3017 0.7694 4.6212
H -1.9301 -0.7656 1.3012
H -2.5357 0.1421 -0.8089
C -0.9538 1.5566 -1.1019
H -1.5384 2.1366 -1.8186
C -1.9044 0.7848 -0.1909
H 2.7351 0.8787 -3.9162
C 0.7435 -0.2793 -0.8647
C 1.7111 -1.1824 -1.6210
SMILES: CS(=O)(=O)C(F)(F)[C@H]1CC[C@H]2CCOC[C@@H]2[C@@H]1C(=O)O

38
C12H18F2O5S
H -1.7308 0.3486 0.2166
H 3.1061 -3.1069 0.7285
C 0.6897 -0.9304 0.9493
H 1.4473 2.8756 1.9983
H 2.5180 -4.1191 2.0595
H 0.1853 -3.6098 1.4562
O 2.2657 -2.1448 2.3457
C 0.9698 -3.3924 0.7268
C 2.2931 -3.2440 1.4541
C -0.9206 0.3752 -0.5170
O -2.8852 2.7723 0.2099
H 1.0189 -4.2329 0.0307
O -0.5960 3.7584 0.0834
H -0.0900 -1.0654 1.7071
H 2.8396 -0.7446 0.9393
H 1.2330 0.6144 -0.4638
H -2.4730 5.1001 -1.4616
F -0.0473 1.9316 -2.1033
H -3.0588 3.6988 -2.4089
H 1.3917 -1.9478 -0.7924
C -1.1513 1.6083 -1.3898
O -0.4311 1.5849 2.1520
C 0.4226 0.4128 0.2386
O 1.5520 2.2091 1.3065
F -2.1356 1.3665 -2.2974
S -1.7262 3.1418 -0.5377
C 2.0363 -0.9269 1.6678
C 0.4322 1.4690 1.3231
H -1.3572 4.2628 -2.5741
C -2.2070 4.1444 -1.9083
H -1.9934 -0.8941 -1.8903
C 0.6291 -2.1079 -0.0172
C -0.7318 -2.1505 -0.6843
H -0.7908 -2.9922 -1.3772
H -1.4993 -2.3100 0.0793
H -0.2813 -0.7481 -2.2431
H 2.0844 -0.1492 2.4267
C -1.0079 -0.8573 -1.4329
SMILES: CS(=O)(=O)C(F)(F)[C@H]1CC[C@@H]2CCOC[C@H]2[C@@H]1C(=O)O